# Effects of one substituent (computed, gas phase, 298.15 K, machine-learned potential, ±2 kJ/mol)

## Bond dissociation enthalpy

substituent,molecule,product,bond dissociation enthalpy (kJ/mol)
methylthio,CSC(O)C(=O)OCC(C)=O,CSC(O)C([O])=O + [CH2]C(C)=O,330
methoxycarbonyl,COC(=O)C(O)C(=O)OCC(C)=O,COC(=O)C(O)C([O])=O + [CH2]C(C)=O,352
ethyl,CCC(O)C(=O)OCC(C)=O,CCC(O)C([O])=O + [CH2]C(C)=O,353
methyl,CC(=O)COC(=O)C(C)O,[CH2]C(C)=O + CC(O)C([O])=O,354
formyl,CC(=O)COC(=O)C(O)C=O,[CH2]C(C)=O + [O]C(=O)C(O)C=O,354
isopropyl,CC(=O)COC(=O)C(O)C(C)C,[CH2]C(C)=O + CC(C)C(O)C([O])=O,355
carboxy,CC(=O)COC(=O)C(O)C(=O)O,[CH2]C(C)=O + [O]C(=O)C(O)C(=O)O,355
vinyl,C=CC(O)C(=O)OCC(C)=O,C=CC(O)C([O])=O + [CH2]C(C)=O,356
H,CC(=O)COC(=O)CO,[CH2]C(C)=O + [O]C(=O)CO,356
hydroxymethyl,CC(=O)COC(=O)C(O)CO,[CH2]C(C)=O + [O]C(=O)C(O)CO,359
nitro,CC(=O)COC(=O)C(O)[N+](=O)[O-],[CH2]C(C)=O + [O]C(=O)C(O)[N+](=O)[O-],364
cyano,CC(=O)COC(=O)C(O)C#N,[CH2]C(C)=O + N#CC(O)C([O])=O,367

substituent,molecule,product,bond dissociation enthalpy (kJ/mol)
isopropyl,CC(C)c1ccc(C(=O)O)nn1,CC(C)c1c[c]c(C(=O)O)nn1 + [H],478
benzyl,O=C(O)c1ccc(Cc2ccccc2)nn1,O=C(O)c1[c]cc(Cc2ccccc2)nn1 + [H],479
ethynyl,C#Cc1ccc(C(=O)O)nn1,C#Cc1c[c]c(C(=O)O)nn1 + [H],480
methoxy,COc1ccc(C(=O)O)nn1,COc1c[c]c(C(=O)O)nn1 + [H],481
chloro,O=C(O)c1ccc(Cl)nn1,O=C(O)c1[c]cc(Cl)nn1 + [H],482
acetoxy,CC(=O)Oc1ccc(C(=O)O)nn1,CC(=O)Oc1c[c]c(C(=O)O)nn1 + [H],482
carbamoyl,NC(=O)c1ccc(C(=O)O)nn1,NC(=O)c1c[c]c(C(=O)O)nn1 + [H],482
methylsulfonyl,CS(=O)(=O)c1ccc(C(=O)O)nn1,CS(=O)(=O)c1c[c]c(C(=O)O)nn1 + [H],483
fluoro,O=C(O)c1ccc(F)nn1,O=C(O)c1[c]cc(F)nn1 + [H],483
trifluoromethyl,O=C(O)c1ccc(C(F)(F)F)nn1,O=C(O)c1[c]cc(C(F)(F)F)nn1 + [H],483
carboxy,O=C(O)c1ccc(C(=O)O)nn1,O=C(O)c1[c]cc(C(=O)O)nn1 + [H],484
nitro,O=C(O)c1ccc([N+](=O)[O-])nn1,O=C(O)c1[c]cc([N+](=O)[O-])nn1 + [H],485

## Deprotonation enthalpy

substituent,molecule,product,deprotonation enthalpy (kJ/mol)
cyano,N#CCNCC(N)=O,N#CCN[CH-]C(N)=O,1516
methylsulfonyl,CS(=O)(=O)CNCC(N)=O,CS(=O)(=O)CN[CH-]C(N)=O,1517
hydroxy,NC(=O)CNCO,NC(=O)[CH-]NCO,1518
trifluoromethyl,NC(=O)CNCC(F)(F)F,NC(=O)[CH-]NCC(F)(F)F,1532
formyl,NC(=O)CNCC=O,NC(=O)[CH-]NCC=O,1544
aminomethyl,NCCNCC(N)=O,NCCN[CH-]C(N)=O,1551
acetoxy,CC(=O)OCNCC(N)=O,CC(=O)OCN[CH-]C(N)=O,1552
mercapto,NC(=O)CNCS,NC(=O)[CH-]NCS,1552
phenyl,NC(=O)CNCc1ccccc1,NC(=O)[CH-]NCc1ccccc1,1554
cyclopropyl,NC(=O)CNCC1CC1,NC(=O)[CH-]NCC1CC1,1565
tert-butyl,CC(C)(C)CNCC(N)=O,CC(C)(C)CN[CH-]C(N)=O,1566
methyl,CCNCC(N)=O,CCN[CH-]C(N)=O,1575